Calculated electron affinities of radicals (isolated molecules, 298.15 K, from a machine-learned potential, ±1.9 kJ/mol):

radical	anion	electron affinity (kJ/mol)
CN(C)C1COC[N]1	CN(C)C1COC[N-]1	124.5
CC(C[S])CCO	CC(C[S-])CCO	233.8